Conformers (calculated, gas phase, atoms numbered as in the SMILES, hydrogens last, machine-learned potential, ±0.1 kcal/mol):

CCO[SiH2]Cl

conformer: shape, ΔE (kcal/mol)
1: C1-C2-O3-Si4 -171°; C2-O3-Si4-Cl5 -63°, 0.00
2: C1-C2-O3-Si4 180°; C2-O3-Si4-Cl5 179°, 2.22

COC(=O)C#CCB(O)O

1: C1-O2-C3-O4 0°; C6-C7-B8-O9 -179°; C7-B8-O9-H16 180°; C7-B8-O10-H17 0°, 0.00
2: C1-O2-C3-O4 0°; C6-C7-B8-O9 174°; C7-B8-O9-H16 179°; C7-B8-O10-H17 1°, 0.08
3: C1-O2-C3-O4 -1°; C6-C7-B8-O9 3°; C7-B8-O9-H16 0°; C7-B8-O10-H17 -180°, 0.33

CC(C)C[C@@H](CO)c1ccc(Cl)cc1

1: C1-C2-C4-C5 -61°; C2-C4-C5-C6 179°; C4-C5-C6-O7 -175°; C5-C6-O7-H27 -59°; C4-C5-C8-C9 125°, 0.00
2: C1-C2-C4-C5 -58°; C2-C4-C5-C6 -180°; C4-C5-C6-O7 64°; C5-C6-O7-H27 69°; C4-C5-C8-C9 -43°, 0.61
3: C1-C2-C4-C5 58°; C2-C4-C5-C6 61°; C4-C5-C6-O7 59°; C5-C6-O7-H27 67°; C4-C5-C8-C9 140°, 1.50
4: C1-C2-C4-C5 -63°; C2-C4-C5-C6 173°; C4-C5-C6-O7 56°; C5-C6-O7-H27 -74°; C4-C5-C8-C9 115°, 1.90
5: C1-C2-C4-C5 74°; C2-C4-C5-C6 170°; C4-C5-C6-O7 -175°; C5-C6-O7-H27 -58°; C4-C5-C8-C9 127°, 1.98

C#CCC(=S)OCc1ccc(C)cc1

1: C2-C3-C4-S5 -121°; C3-C4-O6-C7 -177°; C4-O6-C7-C8 177°; O6-C7-C8-C9 124°, 0.00
2: C2-C3-C4-S5 118°; C3-C4-O6-C7 178°; C4-O6-C7-C8 -178°; O6-C7-C8-C9 73°, 0.01
3: C2-C3-C4-S5 -112°; C3-C4-O6-C7 -174°; C4-O6-C7-C8 78°; O6-C7-C8-C9 45°, 0.01
4: C2-C3-C4-S5 -116°; C3-C4-O6-C7 -174°; C4-O6-C7-C8 79°; O6-C7-C8-C9 53°, 0.02
5: C2-C3-C4-S5 115°; C3-C4-O6-C7 179°; C4-O6-C7-C8 -179°; O6-C7-C8-C9 96°, 0.12

OB(O)[C@@H](c1ccccc1)C(F)F

1: H14-O1-B2-O3 -1°; O1-B2-O3-H15 178°; O1-B2-C4-C5 -172°; B2-C4-C5-C6 55°; B2-C4-C11-F12 -67°, 0.00
2: H14-O1-B2-O3 179°; O1-B2-O3-H15 1°; O1-B2-C4-C5 88°; B2-C4-C5-C6 52°; B2-C4-C11-F12 59°, 1.25
3: H14-O1-B2-O3 177°; O1-B2-O3-H15 180°; O1-B2-C4-C5 18°; B2-C4-C5-C6 58°; B2-C4-C11-F12 54°, 1.48
4: H14-O1-B2-O3 2°; O1-B2-O3-H15 1°; O1-B2-C4-C5 94°; B2-C4-C5-C6 -122°; B2-C4-C11-F12 174°, 3.70

CN(C)[C@@H]1COC(=O)[C@@H]1CCl

1: C1-N2-C4-C5 47°; C7-C9-C10-Cl11 169°, 0.00
2: C1-N2-C4-C5 -50°; C7-C9-C10-Cl11 -52°, 1.56
3: C1-N2-C4-C5 60°; C7-C9-C10-Cl11 167°, 1.86
4: C1-N2-C4-C5 -55°; C7-C9-C10-Cl11 71°, 2.49
5: C1-N2-C4-C5 -167°; C7-C9-C10-Cl11 77°, 4.71